# Enthalpies of isomers of C12H9F3N2O, calculated (gas phase, 298.15 K, ±0.8 kcal/mol)

{"isomer": "N#CCCC(=O)/N=C/c1ccc(C(F)(F)F)cc1", "relative_enthalpy_kcal_per_mol": 0.0}
{"isomer": "FC(F)(F)Oc1cnccc1Cc1cccnc1", "relative_enthalpy_kcal_per_mol": 0.5}